**Geometry and vibrations, calculated (gas phase, Å, at the energy minimum)**

CN(C)[C@@H](O)[C@@H](O)CCC#N, C7H14N2O2

Harmonic vibrations (cm^-1): 40, 54, 80, 100, 142, 198, 221, 234, 260, 269, 283, 299, 321, 370, 413, 457, 506, 518, 550, 608, 636, 806, 856, 884, 973, 1015, 1045, 1058, 1072, 1083, 1101, 1123, 1145, 1193, 1204, 1222, 1234, 1283, 1316, 1333, 1347, 1362, 1374, 1405, 1424, 1447, 1478, 1479, 1482, 1490, 1494, 1507, 1514, 1528, 2297, 2960, 3009, 3014, 3030, 3056, 3075, 3081, 3100, 3118, 3128, 3130, 3143, 3722, 3847
Zero-point energy: 566 kJ/mol
Entropy at 298.15 K (vibrations below 60 cm^-1 counted as 60): 465.3 J/(mol K)
Rotational constants (GHz): 2.078, 0.561, 0.552

25
C7H14N2O2
H -3.026 -1.657 -0.438
O 1.627 -0.726 -0.079
O -1.602 0.856 -0.331
H 2.943 2.700 -1.144
H 0.570 0.698 0.994
H -2.241 -0.668 1.737
C -1.321 -1.242 1.594
H -0.512 -0.729 2.106
C -2.053 -2.167 -0.488
H -1.443 -2.223 2.050
C 2.558 2.480 0.888
H -0.580 -0.455 -1.568
H 1.129 -1.527 0.133
C -0.668 -0.198 -0.507
N -0.997 -1.427 0.182
H 3.274 1.096 -0.489
C 1.187 1.453 -0.905
H 1.258 1.098 -1.935
C 0.681 0.325 -0.031
C 2.573 1.929 -0.468
N 2.515 2.906 1.962
H -1.790 -2.320 -1.533
H -2.168 -3.141 -0.017
H 0.476 2.277 -0.873
H -2.390 0.662 -0.841

CN(C)[C@@H](O)[C@@H](O)CCCO, C7H17NO3

Harmonic vibrations (cm^-1): 41, 75, 90, 130, 169, 176, 216, 223, 233, 242, 278, 295, 333, 380, 406, 453, 464, 510, 555, 590, 600, 644, 810, 835, 890, 934, 990, 1006, 1065, 1074, 1078, 1096, 1110, 1117, 1131, 1144, 1195, 1201, 1219, 1244, 1271, 1304, 1308, 1314, 1344, 1363, 1395, 1407, 1416, 1435, 1445, 1456, 1472, 1478, 1487, 1494, 1497, 1507, 1514, 1527, 1528, 2995, 2997, 3015, 3019, 3033, 3047, 3052, 3066, 3079, 3084, 3091, 3107, 3124, 3130, 3688, 3718, 3864
Zero-point energy: 660 kJ/mol
Entropy at 298.15 K (vibrations below 60 cm^-1 counted as 60): 465.3 J/(mol K)
Rotational constants (GHz): 1.666, 0.706, 0.618

28
C7H17NO3
H -0.977 -2.308 -0.019
H -0.514 -0.198 -1.191
H 2.574 -1.408 1.856
C -1.490 2.127 0.087
H 1.091 -1.557 -1.521
H -0.721 2.334 0.830
H -2.316 0.454 1.160
C 1.722 -1.772 -0.661
O 1.062 0.594 0.815
C -1.943 0.669 0.156
H -2.787 0.527 -0.523
H -1.656 2.239 -2.060
H 1.027 1.031 -0.045
O -1.641 -1.636 -0.229
H 1.164 -2.191 2.599
H 2.530 -1.032 -0.621
C -0.988 2.586 -1.266
H 2.219 -3.116 1.525
H -0.209 -0.625 1.800
O 0.331 2.068 -1.481
H -2.350 2.751 0.338
H 2.162 -2.756 -0.804
H -0.954 3.677 -1.295
C -0.931 -0.410 -0.202
C 0.220 -0.539 0.799
N 0.929 -1.788 0.562
C 1.772 -2.138 1.697
H 0.674 2.418 -2.304

CN(C)[C@@H](O)[C@@H](O)CF, C5H12FNO2

Harmonic vibrations (cm^-1): 60, 87, 137, 187, 226, 231, 238, 280, 295, 379, 399, 412, 448, 493, 569, 581, 634, 852, 936, 1031, 1067, 1073, 1081, 1104, 1120, 1125, 1145, 1196, 1221, 1264, 1295, 1312, 1328, 1345, 1361, 1415, 1431, 1444, 1480, 1487, 1495, 1508, 1513, 1523, 1529, 2997, 3006, 3020, 3025, 3078, 3092, 3104, 3130, 3135, 3145, 3678, 3811
Zero-point energy: 476 kJ/mol
Entropy at 298.15 K (vibrations below 60 cm^-1 counted as 60): 413.2 J/(mol K)
Rotational constants (GHz): 2.547, 1.083, 0.909

21
C5H12FNO2
C 0.888 0.778 -1.640
H 0.394 2.785 0.083
H -1.335 -3.137 0.760
H 1.525 -1.196 0.247
H 1.862 1.141 -1.963
H -1.117 -1.889 2.012
C -0.362 -1.345 0.072
N 0.878 0.729 -0.179
H 1.180 1.989 1.462
H 2.123 2.389 0.023
H -0.261 0.289 1.454
H -0.654 -1.493 -0.974
F -2.641 -1.599 0.721
H 0.113 1.437 -2.038
O -1.468 0.820 -0.141
O 0.893 -1.924 0.345
C -0.323 0.157 0.367
C 1.150 2.050 0.376
C -1.347 -2.070 0.963
H 0.746 -0.218 -2.052
H -2.244 0.307 0.102

CN(C)[C@@H](O)[C@H](O)CF, C5H12FNO2

Harmonic vibrations (cm^-1): 61, 93, 116, 146, 219, 227, 246, 277, 306, 351, 366, 383, 413, 472, 482, 599, 636, 876, 911, 996, 1061, 1072, 1075, 1094, 1113, 1123, 1161, 1192, 1208, 1258, 1267, 1290, 1337, 1347, 1380, 1410, 1435, 1444, 1463, 1486, 1493, 1506, 1507, 1514, 1529, 3001, 3011, 3014, 3046, 3078, 3087, 3096, 3125, 3131, 3151, 3809, 3838
Zero-point energy: 474 kJ/mol
Entropy at 298.15 K (vibrations below 60 cm^-1 counted as 60): 419.3 J/(mol K)
Rotational constants (GHz): 2.506, 1.015, 0.851

21
C5H12FNO2
C -1.084 0.221 0.862
H 2.189 -1.049 -1.979
H -1.900 -1.055 -0.675
H 2.791 0.078 -0.747
H 0.785 1.356 1.940
C 2.058 -0.710 -0.953
H 0.709 -0.865 1.172
H 0.603 0.535 -2.694
O -1.185 0.388 2.270
C -1.902 -0.961 0.407
C 0.406 0.861 -1.674
O 1.124 1.150 1.063
F -3.216 -0.758 0.829
H -1.546 -1.881 0.867
H 1.025 1.738 -1.459
H -0.640 1.151 -1.615
C 0.399 0.017 0.600
H -1.435 1.126 0.361
H 2.250 -1.548 -0.286
H -2.117 0.460 2.489
N 0.685 -0.253 -0.776